## Conformers (calculated, gas phase, atoms numbered as in the SMILES, hydrogens last, ±0.1 kcal/mol)

### CC[C@]12C[C@@H](O)CS[C@H]1CC[C@@H](O[C@H]1CCNCN1)[C@H](F)C2

conformer: shape | energy above the lowest (kcal/mol)
1: C1-C2-C3-C4 58°; C4-C5-O6-H31 -179°; C11-C12-O13-C14 -84°; C12-O13-C14-C15 176° | 0.00
2: C1-C2-C3-C4 61°; C4-C5-O6-H31 179°; C11-C12-O13-C14 -87°; C12-O13-C14-C15 175° | 0.05
3: C1-C2-C3-C4 60°; C4-C5-O6-H31 180°; C11-C12-O13-C14 -112°; C12-O13-C14-C15 -67° | 1.71
4: C1-C2-C3-C4 -56°; C4-C5-O6-H31 -65°; C11-C12-O13-C14 -145°; C12-O13-C14-C15 164° | 2.14
5: C1-C2-C3-C4 -57°; C4-C5-O6-H31 56°; C11-C12-O13-C14 -113°; C12-O13-C14-C15 -67° | 2.23

### CC[C@]12C[C@H](P(C)C)SCC[C@H]1CCC[C@@H](CCO)S2

1: C1-C2-C3-C4 -69°; C4-C5-P6-C7 -68°; C15-C16-C17-C18 -57°; C16-C17-C18-O19 -56°; C17-C18-O19-H51 -65° | 0.00
2: C1-C2-C3-C4 -167°; C4-C5-P6-C7 -177°; C15-C16-C17-C18 -165°; C16-C17-C18-O19 62°; C17-C18-O19-H51 68° | 0.57
3: C1-C2-C3-C4 54°; C4-C5-P6-C7 -174°; C15-C16-C17-C18 177°; C16-C17-C18-O19 47°; C17-C18-O19-H51 -80° | 0.80
4: C1-C2-C3-C4 -49°; C4-C5-P6-C7 -45°; C15-C16-C17-C18 -177°; C16-C17-C18-O19 -86°; C17-C18-O19-H51 57° | 0.88
5: C1-C2-C3-C4 -68°; C4-C5-P6-C7 -69°; C15-C16-C17-C18 -58°; C16-C17-C18-O19 -178°; C17-C18-O19-H51 57° | 1.18

### CC[C@]12C[C@H](P(C)C)SCC[C@@H]1CCC[C@H](CCO)S2

1: C1-C2-C3-C4 -54°; C4-C5-P6-C7 72°; C15-C16-C17-C18 59°; C16-C17-C18-O19 59°; C17-C18-O19-H51 179° | 0.00
2: C1-C2-C3-C4 -55°; C4-C5-P6-C7 70°; C15-C16-C17-C18 60°; C16-C17-C18-O19 179°; C17-C18-O19-H51 -60° | 0.99
3: C1-C2-C3-C4 -170°; C4-C5-P6-C7 -46°; C15-C16-C17-C18 167°; C16-C17-C18-O19 80°; C17-C18-O19-H51 -50° | 1.97
4: C1-C2-C3-C4 66°; C4-C5-P6-C7 -174°; C15-C16-C17-C18 58°; C16-C17-C18-O19 57°; C17-C18-O19-H51 64° | 2.36
5: C1-C2-C3-C4 -53°; C4-C5-P6-C7 -44°; C15-C16-C17-C18 -71°; C16-C17-C18-O19 -86°; C17-C18-O19-H51 64° | 2.38

### CC[C@]12C[C@H](P(C)C)SCC[C@@H]1CCC[C@@H](CCO)S2

1: C1-C2-C3-C4 -54°; C4-C5-P6-C7 78°; C15-C16-C17-C18 -164°; C16-C17-C18-O19 59°; C17-C18-O19-H51 69° | 0.00
2: C1-C2-C3-C4 -55°; C4-C5-P6-C7 78°; C15-C16-C17-C18 -165°; C16-C17-C18-O19 175°; C17-C18-O19-H51 69° | 1.20
3: C1-C2-C3-C4 -60°; C4-C5-P6-C7 -170°; C15-C16-C17-C18 -57°; C16-C17-C18-O19 -173°; C17-C18-O19-H51 -61° | 2.20
4: C1-C2-C3-C4 -56°; C4-C5-P6-C7 174°; C15-C16-C17-C18 -164°; C16-C17-C18-O19 -78°; C17-C18-O19-H51 50° | 2.47
5: C1-C2-C3-C4 -60°; C4-C5-P6-C7 -170°; C15-C16-C17-C18 -63°; C16-C17-C18-O19 75°; C17-C18-O19-H51 175° | 2.90

### CC[C@]12CC[C@H](CN)[C@H]1CCN[C@H]2CCc1ccccc1

1: C1-C2-C3-C4 49°; C5-C6-C7-N8 66°; C6-C7-N8-H34 -67°; N12-C13-C14-C15 -67°; C13-C14-C15-C16 -62° | 0.00
2: C1-C2-C3-C4 173°; C5-C6-C7-N8 -58°; C6-C7-N8-H34 -59°; N12-C13-C14-C15 -90°; C13-C14-C15-C16 59° | 0.52
3: C1-C2-C3-C4 71°; C5-C6-C7-N8 65°; C6-C7-N8-H34 66°; N12-C13-C14-C15 -57°; C13-C14-C15-C16 -57°; C2 on C3 axial; C4 on C3 equatorial; C6 on C9 axial; C14 on C13 axial | 2.08
4: C1-C2-C3-C4 72°; C5-C6-C7-N8 65°; C6-C7-N8-H34 64°; N12-C13-C14-C15 -57°; C13-C14-C15-C16 -175°; C2 on C3 axial; C4 on C3 equatorial; C6 on C9 axial; C14 on C13 axial | 2.25
5: C1-C2-C3-C4 72°; C5-C6-C7-N8 -61°; C6-C7-N8-H34 166°; N12-C13-C14-C15 -68°; C13-C14-C15-C16 74°; C2 on C3 axial; C4 on C3 equatorial; C6 on C9 axial; C14 on C13 axial | 2.52

### CC[C@]12CC[C@H](CN)[C@@H]1CCN[C@H]2CCc1ccccc1

1: C1-C2-C3-C4 -79°; C5-C6-C7-N8 61°; C6-C7-N8-H34 -180°; N12-C13-C14-C15 -51°; C13-C14-C15-C16 -175°; C2 on C3 axial; C4 on C3 equatorial; C6 on C9 equatorial; C14 on C13 axial | 0.00
2: C1-C2-C3-C4 -51°; C5-C6-C7-N8 63°; C6-C7-N8-H34 57°; N12-C13-C14-C15 -66°; C13-C14-C15-C16 72°; C2 on C3 axial; C4 on C3 equatorial; C6 on C9 equatorial; C14 on C13 axial | 0.15
3: C1-C2-C3-C4 -75°; C5-C6-C7-N8 164°; C6-C7-N8-H34 -57°; N12-C13-C14-C15 -54°; C13-C14-C15-C16 -176°; C2 on C3 axial; C4 on C3 equatorial; C6 on C9 equatorial; C14 on C13 axial | 0.80
4: C1-C2-C3-C4 -74°; C5-C6-C7-N8 66°; C6-C7-N8-H34 178°; N12-C13-C14-C15 -54°; C13-C14-C15-C16 -173°; C2 on C3 axial; C4 on C3 equatorial; C6 on C9 equatorial; C14 on C13 axial | 1.50